Conformers, computed (gas phase, atoms numbered as in the SMILES, hydrogens last, machine-learned potential, ±0.004 eV):

CC(=O)C[C@@H]1C(=O)OC[C@H]1[C@@H]1CO1

conformer: shape | relative energy (eV)
- 1: C1-C2-C4-C5 -157°; C2-C4-C5-C6 -157°; C9-C10-C11-C12 -94° | 0.000
- 2: C1-C2-C4-C5 -175°; C2-C4-C5-C6 56°; C9-C10-C11-C12 -100° | 0.011
- 3: C1-C2-C4-C5 141°; C2-C4-C5-C6 -75°; C9-C10-C11-C12 -95° | 0.044

CC(=O)C[C@@H]1C(=O)OC[C@H]1[C@H]1CO1

- 1: C1-C2-C4-C5 -172°; C2-C4-C5-C6 -163°; C9-C10-C11-C12 -139° | 0.000
- 2: C1-C2-C4-C5 179°; C2-C4-C5-C6 -172°; C9-C10-C11-C12 -148° | 0.046
- 3: C1-C2-C4-C5 132°; C2-C4-C5-C6 -73°; C9-C10-C11-C12 -145° | 0.047
- 4: C1-C2-C4-C5 -128°; C2-C4-C5-C6 53°; C9-C10-C11-C12 -20° | 0.057
- 5: C1-C2-C4-C5 -171°; C2-C4-C5-C6 55°; C9-C10-C11-C12 81° | 0.071